Electron affinities of radicals (calculated, gas phase, 298.15 K, ±0.4 kcal/mol)

radical	anion	electron affinity (kcal/mol)
[C]#CCCC=[N+]=[N-]	[C-]#CCCC=[N+]=[N-]	72.8